## Computed electron affinities of radicals (gas phase, 298.15 K, from a machine-learned potential, ±1.8 kJ/mol)

radical: anion; electron affinity (kJ/mol)
CC[N]C(=O)OC: CC[N-]C(=O)OC; 251.2